Reaction energies (computed, gas phase, 298.15 K, from a machine-learned potential, ±0.7 kcal/mol)

reaction	heat of reaction (kcal/mol)
C#Cc1ncccc1CN + C → C#C + Cc1ncccc1CN	6.2
C#Cc1ncccc1CO + ClCl → C#Cc1ncccc1C(O)Cl + Cl	-32.2
C#Cc1ncccc1OC + O[N+](=O)[O-] → C#Cc1nccc([N+](=O)[O-])c1OC + O	-22.1
C#Cc1ncccc1S + [H][H] → C=Cc1ncccc1S	-41.7